Computed proton affinities of CN(C)c1cccc(Br)c1 (gas phase, 298.15 K, machine-learned potential, ±0.5 kcal/mol):

ion formed	atom	proton affinity (kcal/mol)
C[NH+](C)c1cccc(Br)c1	N	221.0